Calculated dissociation curves of N#CCC(=N)N and Clc1ccccc1 (chlorobenzene), N···Cl (isolated molecules, molecules kept rigid in the shapes that they have in contact, zero with the same shapes far apart, ±0.1 kcal/mol):

| distance (Å) | energy (kcal/mol) |
| --- | --- |
| 3.11 | -3.1 |
| 3.31 | -5.4 |
| 3.51 | -5.9 |
| 3.71 | -5.6 |
| 3.91 | -4.9 |
| 4.21 | -3.9 |
| 4.51 | -2.9 |
| 5.01 | -1.8 |
| 5.51 | -1.1 |
| 6.51 | -0.4 |
| 7.51 | -0.2 |
| 9.51 | -0.1 |